**Calculated bonds broken and formed (gas phase, 298.15 K, bond dissociation enthalpies in kJ/mol, ±2 kJ/mol)**

NCCCCCF + hydrogen fluoride (F) → NF + CCCCCF: ΔH 210.8 kJ/mol
  broken: N-C in NCCCCCF 356.7, F-H in hydrogen fluoride (F) 570.3
  formed: N-F in NF 291.8, C-H in CCCCCF 424.4

CCCC(=O)NCBr + hydrogen peroxide (OO) → water (O) + O=C(CCCO)NCBr: ΔH -266.2 kJ/mol
  broken: H-C in CCCC(=O)NCBr 423.7, O-O in hydrogen peroxide (OO) 209.5
  formed: H-O in water (O) 496.4, C-O in O=C(CCCO)NCBr 403.0